Computed electron affinities of radicals (isolated molecules, 298.15 K, ±0.5 kcal/mol)

radical: anion | electron affinity (kcal/mol)
- CCC[N]C(=O)NCC(N)=O: CCC[N-]C(=O)NCC(N)=O | 66.8
- CCCNC(=O)[N]CC(N)=O: CCCNC(=O)[N-]CC(N)=O | 67.4
- CCCNC(=O)N[CH]C(N)=O: CCCNC(=O)N[CH-]C(N)=O | 37.6
- CCCNC(=O)NCC([NH])=O: CCCNC(=O)NCC([NH-])=O | 77.0